# Geometry (computed, gas phase, Å, at the energy minimum)

## CC(=O)O/N=C\c1ccc(Cl)cc1, C9H8ClNO2

Rotational constants (GHz): 2.065, 0.273, 0.241

21
CC(=O)O/N=C\c1ccc(Cl)cc1
H 0.7491 2.5093 -4.3272
C -0.3366 -0.9052 -0.8572
Cl -0.1290 -1.0422 5.1110
C -0.2716 -0.8302 0.6045
H 0.2798 1.1244 3.3316
C 0.4793 1.6646 -3.7036
O 0.2527 1.1978 -1.2966
C 0.5520 2.1161 -2.2782
H -0.6200 -1.8709 -1.2614
C -0.4820 -2.1107 2.6615
C 0.0173 0.3142 1.3615
H 0.2115 1.2542 0.8757
N -0.1152 -0.0621 -1.7970
H -0.7515 -2.9224 0.7076
O 0.8557 3.2115 -1.9072
H -0.5214 1.3138 -3.9410
C 0.0563 0.2446 2.7472
H -0.6714 -3.0420 3.1735
H 1.1569 0.8312 -3.8703
C -0.5230 -2.0323 1.2789
C -0.1892 -0.9635 3.3867

## CC(=O)c1ncnn1C, C5H7N3O

Rotational constants (GHz): 2.801, 1.603, 1.032

16
CC(=O)c1ncnn1C
C -1.2734 -0.1049 0.4069
C 0.1707 -0.2717 0.1303
C 2.1386 -0.9690 0.0656
C 0.5270 1.7866 -1.3204
H 3.0180 -1.5671 0.2252
N 2.1755 0.1340 -0.6720
H -2.9553 -0.9190 1.4041
N 0.9287 -1.2645 0.5832
O -1.8827 0.8385 -0.0575
H -1.7793 -2.1328 0.8180
C -1.9037 -1.1520 1.2744
H 0.1560 2.5211 -0.6129
H -1.3945 -1.1891 2.2361
H -0.2535 1.5723 -2.0430
N 0.9062 0.5711 -0.6228
H 1.4215 2.1469 -1.8152

## C=C[C@@H](Br)OC/C=C\S, C6H9BrOS

Rotational constants (GHz): 1.190, 0.664, 0.491

18
C=C[C@@H](Br)OC/C=C\S
C 3.0588 -0.4319 0.3920
H -2.3352 1.8086 -1.9424
H 2.2606 -1.8334 -0.9657
H 2.8587 0.3333 1.1265
C 0.6331 -0.7652 0.0024
Br -0.2268 -2.5108 0.5937
C -0.8860 0.7043 1.0331
C -1.2768 1.4980 -0.1680
H -0.8346 2.4820 -0.2599
H 4.0870 -0.6786 0.1744
H -0.8745 1.3369 1.9167
C -2.1169 1.1167 -1.1388
H -1.5668 -0.1284 1.2181
O 0.4546 0.1970 0.9470
S -2.9839 -0.3842 -1.3702
H 0.0823 -0.5699 -0.9180
C 2.0675 -1.0621 -0.2331
H -2.4014 -1.1123 -0.4079

## CS[C@@]1([C@@H](O)[C@@]2(O)CCCCSC[C@@H]2C(C)=O)SCC[C@H]1[N+](=O)[O-], C15H25NO5S3

Rotational constants (GHz): 0.317, 0.151, 0.125

49
CS[C@@]1([C@@H](O)[C@@]2(O)CCCCSC[C@@H]2C(C)=O)SCC[C@H]1[N+](=O)[O-]
H -0.3101 -0.0335 3.2190
H 3.6065 0.6736 2.4622
O -1.3580 1.7631 -0.8924
S -2.0991 -0.9320 -1.8679
H -1.3621 -2.9000 -0.6986
C -0.0020 0.3602 0.5675
H -1.5122 2.0269 -1.8082
C -0.2350 0.8946 -0.8885
C 2.9518 -0.0849 2.8971
C -2.2231 1.2614 1.4577
H 3.6008 -0.8663 3.3011
H 0.4484 -3.5072 -2.2509
C 0.5595 -1.3663 -1.9850
H 2.0155 0.1644 -0.1550
H 1.2358 -1.2320 2.2739
C -0.7035 1.3195 1.5584
O 2.6055 -0.3113 -2.3036
S 1.0699 1.8819 3.7097
H -1.4511 -0.8778 0.8665
H -1.9066 -0.6150 -4.5284
H -2.6455 3.0602 2.5271
H -0.3894 2.3385 1.3298
H 0.6588 1.4709 -1.1571
C 1.5243 0.3418 0.7989
C -1.4779 -2.6302 -1.7459
S -0.3098 0.8639 -3.5234
C -0.1442 -2.6195 -2.4694
H -4.0286 2.3826 1.6290
H -0.2522 -0.8971 -5.1653
H 2.6339 -1.4344 1.2689
C -0.4391 -0.1741 -2.0024
C 2.0578 -0.6852 1.8141
C -2.9580 2.5608 1.6085
H -1.1736 0.5352 -5.6687
C -0.9763 -0.1518 -4.8488
H 1.8160 1.3510 1.0927
O 1.8806 -1.5578 -3.9168
O -0.4884 -0.9588 0.7488
H -1.2290 1.3893 3.6498
H 0.9300 -1.5038 -0.9746
H 2.8887 0.9242 4.8013
H -0.2959 -2.5643 -3.5444
C 2.1921 0.5081 4.0729
C -0.3939 1.0372 3.0428
O -2.8148 0.2004 1.3649
H -2.1977 -3.2934 -2.2191
N 1.7821 -1.0590 -2.8083
H 1.6144 -0.2634 4.5849
H -2.6956 3.2097 0.7752

## CS[C@@]1([C@H](O)[C@@]2(O)CCCCSC[C@@H]2C(C)=O)SCC[C@@H]1[N+](=O)[O-], C15H25NO5S3

Rotational constants (GHz): 0.317, 0.152, 0.135

49
CS[C@@]1([C@H](O)[C@@]2(O)CCCCSC[C@@H]2C(C)=O)SCC[C@@H]1[N+](=O)[O-]
H -2.7815 -1.6171 -1.0188
H 2.4258 -2.5375 -0.9759
H -1.5931 -1.7203 0.2394
O 1.0028 2.2737 1.9464
H 1.9104 -1.0276 0.6007
H 1.2467 2.9183 -1.6345
H -1.8368 2.3643 2.6430
H -0.8545 -0.3205 1.8666
H -0.2219 0.5988 4.2807
N 3.4984 -0.0552 -1.1235
C 1.5497 2.5086 -2.5922
C -2.4074 -1.0971 -0.1362
H -4.1549 -1.9756 0.7044
H -2.6605 1.0076 -0.5497
H 1.4634 0.9819 -0.0727
C 2.5554 -2.1819 -1.9950
C -3.5610 -1.0771 0.8839
O 0.9541 -0.9165 0.5332
H -1.6479 0.2136 -1.6877
C -3.1805 -1.1102 2.3679
O 3.6054 -0.4982 0.0182
H -2.2564 -1.6742 2.5064
H 1.5914 -2.4584 -3.9178
H 3.5167 -2.5274 -2.3770
H 1.1523 -3.6837 -2.7121
H 2.6116 2.2799 -2.6082
H 1.0520 -0.3303 3.5135
C 0.3804 1.3137 2.3700
O -0.6145 2.2177 -0.2886
H 0.0062 2.6352 0.3268
C 2.4697 -0.6672 -2.0419
O 4.2002 0.8289 -1.5771
C 0.6938 0.6844 3.6926
H -3.9511 -1.6329 2.9350
H 1.3372 3.2392 -3.3707
S 0.5453 1.0758 -3.0297
C 1.3973 -2.6351 -2.8609
H 2.7604 -0.3033 -3.0229
C -0.7957 0.7323 1.6116
C 0.9913 -0.1884 -1.7930
H -4.2256 -0.2317 0.6907
H 1.4458 1.2605 4.2228
C -1.8718 0.2579 -0.6229
C -0.6428 0.8442 0.0799
H -2.6791 1.7514 1.2498
C 0.7307 0.2029 -0.3100
C -2.0732 1.4494 2.0985
S -3.0722 0.4727 3.2394
S -0.0120 -1.6451 -2.3027

## C=CC[C@@H](/C=C/OC(C)=O)OC=C, C10H14O3

Rotational constants (GHz): 1.219, 0.344, 0.299

27
C=CC[C@@H](/C=C/OC(C)=O)OC=C
C 1.2770 0.0690 0.3771
H 5.5462 0.1288 1.5937
C -1.9194 -2.0307 0.6833
C -2.9841 1.5115 -2.8562
C 4.5657 0.5078 1.8564
C 0.0256 0.3542 0.7122
H -0.9122 -3.8291 0.4978
H -1.0827 1.9677 -1.1210
H -0.7963 -0.5232 -1.0580
H -2.7546 -2.4658 1.2135
H 4.5784 1.5960 1.8725
H 1.5779 -0.4326 -0.5310
H 4.2763 0.1662 2.8473
H -0.0229 -2.3796 -0.2255
C -1.1294 0.0473 -0.1858
C 3.5661 0.0414 0.8459
C -0.8858 -2.7728 0.2847
H -0.1911 0.8506 1.6503
C -2.9443 1.0465 -1.6088
C -1.8262 1.3214 -0.6533
O -2.1266 -0.7014 0.5132
H -2.2029 1.8351 0.2353
O 2.3110 0.4219 1.2184
H -2.1938 2.1395 -3.2470
O 3.8044 -0.5718 -0.1569
H -3.8082 1.2825 -3.5161
H -3.7481 0.4200 -1.2419